Tautomers, computed (isolated molecules, 298.15 K, ±1.9 kJ/mol)

tautomer A: tautomer B, ΔH (A to B) (kJ/mol), ΔG (A to B) (kJ/mol)
OCC(=S)COC(F)(F)F: O=CC(S)COC(F)(F)F, -45.8, -47.6
OCC(=S)COC(F)(F)F: OCC(S)=COC(F)(F)F, -6.9, -9.5
OCC(=S)COC(F)(F)F: OC=C(S)COC(F)(F)F, -36.6, -37.4
OCC(=S)Cl: OC=C(S)Cl, 3.2, 4.4
OCC(=S)Cl: O=CC(S)Cl, -14.2, -15.3